Calculated acidities (gas phase, 298.15 K, from a machine-learned potential, ±0.5 kcal/mol)

CC(=O)C1CC(=O)N(C(=O)O)C1

ion formed: atom, deprotonation enthalpy (kcal/mol)
- CC(=O)C1CC(=O)N(C(=O)[O-])C1: O, 336.5
- CC(=O)C1[CH-]C(=O)N(C(=O)O)C1: C, 340.2
- CC(=O)[C-]1CC(=O)N(C(=O)O)C1: C, 347.0
- [CH2-]C(=O)C1CC(=O)N(C(=O)O)C1: C, 347.1

CC(=O)C1CC(=O)N(C(C)=O)C1

- CC(=O)C1[CH-]C(=O)N(C(C)=O)C1: C, 350.0
- [CH2-]C(=O)C1CC(=O)N(C(C)=O)C1: C, 351.8
- CC(=O)[C-]1CC(=O)N(C(C)=O)C1: C, 352.7
- [CH2-]C(=O)N1CC(C(C)=O)CC1=O: C, 359.2

CC(=O)C1CC(=O)N(C(C)C)C1

- [CH2-]C(=O)C1CC(=O)N(C(C)C)C1: C, 356.2
- CC(=O)[C-]1CC(=O)N(C(C)C)C1: C, 356.7
- CC(=O)C1[CH-]C(=O)N(C(C)C)C1: C, 366.5

CC(=O)C1CC(=O)N(C(F)(F)F)C1

- [CH2-]C(=O)C1CC(=O)N(C(F)(F)F)C1: C, 349.1
- CC(=O)[C-]1CC(=O)N(C(F)(F)F)C1: C, 349.1
- CC(=O)C1[CH-]C(=O)N(C(F)(F)F)C1: C, 350.4

CC(=O)C1CC(=O)N(C(N)=O)C1

- CC(=O)C1[CH-]C(=O)N(C(N)=O)C1: C, 349.4
- [CH2-]C(=O)C1CC(=O)N(C(N)=O)C1: C, 352.1
- CC(=O)[C-]1CC(=O)N(C(N)=O)C1: C, 352.7
- CC(=O)C1CC(=O)N(C([NH-])=O)C1: N, 356.5

CC(=O)C1CC(=O)N(C)C1

- [CH2-]C(=O)C1CC(=O)N(C)C1: C, 356.0
- CC(=O)[C-]1CC(=O)N(C)C1: C, 356.5
- CC(=O)C1[CH-]C(=O)N(C)C1: C, 364.6